Electron affinities of radicals (computed, gas phase, 298.15 K, ±0.02 eV):

radical,anion,electron affinity (eV)
[CH2]C(=O)OC1=CCC1,[CH2-]C(=O)OC1=CCC1,2.071